Enthalpies of isomers, computed (gas phase, 298.15 K)

C17H19F2N3 (±0.3 kcal/mol):

| isomer | enthalpy above the lowest of these (kcal/mol) |
| --- | --- |
| FC(F)c1nc(/C=N/C2CCCCCC2)cc2ccncc12 | 0.0 |
| FC(F)c1nc(/C=N\C2CCCCCC2)cc2ccncc12 | 5.9 |

C8H6N2 (±0.5 kcal/mol):

| isomer | enthalpy above the lowest of these (kcal/mol) |
| --- | --- |
| C=Cc1cccnc1C#N | 0.0 |
| C#Cc1nccc(C=C)n1 | 34.2 |

C5H7ClO2S (±0.19 kcal/mol):

| isomer | enthalpy above the lowest of these (kcal/mol) |
| --- | --- |
| O=C1OC[C@@H](S)[C@@H]1CCl | 0.0 |
| O=C1OC[C@@H](S)[C@H]1CCl | 0.5 |